## Electron affinities of radicals (computed, isolated molecules, 298.15 K, ±0.02 eV)

radical: anion, electron affinity (eV)
[CH2]S(=O)(=O)c1nnon1: [CH2-]S(=O)(=O)c1nnon1, 3.204